Computed geometry of C1CC([C@H]2OCOO2)C1, C6H10O3 (gas phase, Å, at the energy minimum)

Rotational constants (GHz): 4.154, 1.059, 1.022

19
C6H10O3
C -0.789 0.941 -0.259
H 0.091 1.931 -3.054
H -1.091 1.895 0.181
H 1.537 0.703 1.086
C 1.063 -1.378 1.569
O -1.644 1.280 -2.261
H 0.655 0.591 2.627
O 0.297 1.180 -1.144
H 0.709 -1.306 -0.591
H 0.623 -1.902 2.416
H -0.047 0.134 -2.882
C -0.467 -0.094 0.780
C 0.142 -1.437 0.329
C -0.260 1.108 -2.436
H -1.348 -0.247 1.404
C 0.791 0.141 1.646
O -1.825 0.443 -1.084
H -0.531 -2.284 0.226
H 2.094 -1.698 1.448